Computed bonds broken and formed (gas phase, 298.15 K, bond dissociation enthalpies in kJ/mol, ±2 kJ/mol)

NC(=O)CC(N)CCl + F → NC(=O)CC(N)CF + Cl: ΔH 22.7 kJ/mol
  broken: C-Cl in NC(=O)CC(N)CCl 360.3, F-H in F 570.3
  formed: C-F in NC(=O)CC(N)CF 476.8, Cl-H in Cl 431.1

CSCN(C)C(=O)CF + OO → OCF + CSCN(C)C(=O)O: ΔH -320.8 kJ/mol
  broken: C-C in CSCN(C)C(=O)CF 350.1, O-O in OO 209.5
  formed: C-O in OCF 431.5, C-O in CSCN(C)C(=O)O 448.9

C=CCCO + O → C=CO + CCO: ΔH 36.5 kJ/mol
  broken: C-C in C=CCCO 425.2, O-H in O 496.4
  formed: C-O in C=CO 458.8, C-H in CCO 426.3

C#CCC(=C)C1CO1 + C → C#CCC(=C)C + C1CO1: ΔH 25.2 kJ/mol
  broken: C-C in C#CCC(=C)C1CO1 444.0, C-H in C 438.0
  formed: C-C in C#CCC(=C)C 422.0, C-H in C1CO1 434.8